**Proton affinities, calculated (isolated molecules, 298.15 K, from a machine-learned potential, ±0.02 eV)**

**NCC(O)C(=O)CO**

ion formed          atom  proton affinity (eV)
[NH3+]CC(O)C(=O)CO  N     9.676

**O=C(CO)C(O)C1CC1**

ion formed             atom  proton affinity (eV)
OCC(=[OH+])C(O)C1CC1   O     8.661
O=C(CO)C([OH2+])C1CC1  O     8.465

**O=C(CO)C(O)C1CO1**

ion formed             atom  proton affinity (eV)
O=C(C[OH2+])C(O)C1CO1  O     8.580
O=C(CO)C(O)C1C[OH+]1   O     8.578
OCC(=[OH+])C(O)C1CO1   O     8.476
O=C(CO)C([OH2+])C1CO1  O     8.462

**O=C(CO)C(O)CCO**

ion formed           atom  proton affinity (eV)
O=C(CO)C([OH2+])CCO  O     8.959
OCCC(O)C(=[OH+])CO   O     8.883
O=C(C[OH2+])C(O)CCO  O     8.716

**O=C(CO)C(O)F**

ion formed         atom  proton affinity (eV)
OCC(=[OH+])C(O)F   O     8.086
O=C(C[OH2+])C(O)F  O     7.907
O=C(CO)C([OH2+])F  O     7.611

**O=C(CO)C(O)S**

ion formed         atom  proton affinity (eV)
OCC(=[OH+])C(O)S   O     8.447
O=C(CO)C([OH2+])S  O     8.103
O=C(CO)C(O)[SH2+]  S     8.084